Conformers, computed (isolated molecules, atoms numbered as in the SMILES, hydrogens last, from a machine-learned potential, ±0.004 eV):

C[Si](C)(C)c1ncnc(CC(=O)c2ncc[nH]2)n1:

conformer	shape	ΔE (eV)
1	C1-Si2-C5-N6 -109°; N8-C9-C10-C11 -154°; C9-C10-C11-O12 -121°; C10-C11-C13-N14 3°	0.000
2	C1-Si2-C5-N6 38°; N8-C9-C10-C11 -158°; C9-C10-C11-O12 -119°; C10-C11-C13-N14 4°	0.003
3	C1-Si2-C5-N6 -46°; N8-C9-C10-C11 -161°; C9-C10-C11-O12 -116°; C10-C11-C13-N14 4°	0.012
4	C1-Si2-C5-N6 167°; N8-C9-C10-C11 -93°; C9-C10-C11-O12 3°; C10-C11-C13-N14 1°	0.029
5	C1-Si2-C5-N6 -27°; N8-C9-C10-C11 -89°; C9-C10-C11-O12 1°; C10-C11-C13-N14 1°	0.031

CN(CN)C(=O)CC(=O)O:

conformer	shape	ΔE (eV)
1	C1-N2-C3-N4 -81°; N2-C3-N4-H16 161°; C1-N2-C5-O6 164°; N2-C5-C7-C8 -165°; C5-C7-C8-O9 169°; hydrogen bond O10-H···O6 1.65 Å	0.000
2	C1-N2-C3-N4 -82°; N2-C3-N4-H16 62°; C1-N2-C5-O6 -2°; N2-C5-C7-C8 -163°; C5-C7-C8-O9 164°; hydrogen bond O10-H···O6 1.65 Å	0.020
3	C1-N2-C3-N4 -64°; N2-C3-N4-H16 -58°; C1-N2-C5-O6 -3°; N2-C5-C7-C8 -83°; C5-C7-C8-O9 17°; hydrogen bond N4-H···O9 2.22 Å	0.028
4	C1-N2-C3-N4 74°; N2-C3-N4-H16 77°; C1-N2-C5-O6 4°; N2-C5-C7-C8 161°; C5-C7-C8-O9 -164°; hydrogen bond O10-H···O6 1.64 Å	0.038
5	C1-N2-C3-N4 -87°; N2-C3-N4-H16 72°; C1-N2-C5-O6 -6°; N2-C5-C7-C8 -179°; C5-C7-C8-O9 179°; hydrogen bond O10-H···O6 1.66 Å	0.049

C=C[C@H](CCl)N/C=C/C(F)(F)F:

conformer	shape	ΔE (eV)
1	C1-C2-C3-C4 -103°; C2-C3-C4-Cl5 180°; C2-C3-N6-C7 -77°; C3-N6-C7-C8 13°; C7-C8-C9-F10 -121°	0.000
2	C1-C2-C3-C4 -114°; C2-C3-C4-Cl5 179°; C2-C3-N6-C7 -60°; C3-N6-C7-C8 -154°; C7-C8-C9-F10 -125°	0.033
3	C1-C2-C3-C4 -119°; C2-C3-C4-Cl5 73°; C2-C3-N6-C7 -155°; C3-N6-C7-C8 -11°; C7-C8-C9-F10 -2°	0.052
4	C1-C2-C3-C4 1°; C2-C3-C4-Cl5 74°; C2-C3-N6-C7 -160°; C3-N6-C7-C8 8°; C7-C8-C9-F10 4°	0.060
5	C1-C2-C3-C4 140°; C2-C3-C4-Cl5 -64°; C2-C3-N6-C7 -160°; C3-N6-C7-C8 -150°; C7-C8-C9-F10 -124°	0.065

C=C[C@H](CCl)N/C=C\C(F)(F)F:

conformer	shape	ΔE (eV)
1	C1-C2-C3-C4 126°; C2-C3-C4-Cl5 -66°; C2-C3-N6-C7 -77°; C3-N6-C7-C8 160°; C7-C8-C9-F10 -133°	0.000
2	C1-C2-C3-C4 -118°; C2-C3-C4-Cl5 -64°; C2-C3-N6-C7 -68°; C3-N6-C7-C8 158°; C7-C8-C9-F10 -10°	0.013
3	C1-C2-C3-C4 139°; C2-C3-C4-Cl5 -64°; C2-C3-N6-C7 -155°; C3-N6-C7-C8 -157°; C7-C8-C9-F10 11°	0.027
4	C1-C2-C3-C4 -1°; C2-C3-C4-Cl5 176°; C2-C3-N6-C7 59°; C3-N6-C7-C8 156°; C7-C8-C9-F10 -8°	0.046
5	C1-C2-C3-C4 4°; C2-C3-C4-Cl5 71°; C2-C3-N6-C7 -159°; C3-N6-C7-C8 -161°; C7-C8-C9-F10 20°	0.060

CO[C@H](O)CC(=O)CO:

conformer	shape	ΔE (eV)
1	C1-O2-C3-O4 -62°; O2-C3-O4-H14 -76°; O2-C3-C5-C6 58°; C3-C5-C6-O7 60°; C5-C6-C8-O9 -179°; hydrogen bond O4-H···O7 2.03 Å; hydrogen bond O9-H···O7 2.05 Å	0.000
2	C1-O2-C3-O4 -62°; O2-C3-O4-H14 -82°; O2-C3-C5-C6 57°; C3-C5-C6-O7 75°; C5-C6-C8-O9 18°; hydrogen bond O4-H···O7 2.10 Å; hydrogen bond O9-H···O2 2.01 Å	0.048
3	C1-O2-C3-O4 -69°; O2-C3-O4-H14 -60°; O2-C3-C5-C6 -61°; C3-C5-C6-O7 -65°; C5-C6-C8-O9 -178°; hydrogen bond O9-H···O7 2.04 Å	0.085
4	C1-O2-C3-O4 -66°; O2-C3-O4-H14 -68°; O2-C3-C5-C6 -59°; C3-C5-C6-O7 -85°; C5-C6-C8-O9 -7°; hydrogen bond O9-H···O2 1.96 Å	0.130

O=c1cc(Oc2ccccc2)cc[nH]1:

conformer	shape	ΔE (eV)
1	C3-C4-O5-C6 1°; C4-O5-C6-C7 -89°	0.000
2	C3-C4-O5-C6 6°; C4-O5-C6-C7 -107°	0.003